Bonds broken and formed (calculated, gas phase, 298.15 K, bond dissociation enthalpies in kcal/mol, from a machine-learned potential, ±0.5 kcal/mol)

FCC1CSCS1 + O -> OCF + C1CSCS1: ΔH 8.9 kcal/mol
  broken: C-C in FCC1CSCS1 84.8, O-H in O 118.6
  formed: C-O in OCF 103.1, C-H in C1CSCS1 91.4

CN(C)COCS + N -> NCS + CN(C)CO: ΔH 1.0 kcal/mol
  broken: C-O in CN(C)COCS 79.7, N-H in N 107.2
  formed: C-N in NCS 81.1, O-H in CN(C)CO 104.8

COC=CC[SiH3] + [H][H] -> C[SiH3] + C=COC: ΔH -11.4 kcal/mol
  broken: C-C in COC=CC[SiH3] 98.9, H-H in [H][H] 104.1
  formed: C-H in C[SiH3] 101.5, C-H in C=COC 112.9